Molecules relaxed and distorted: computed positions (Å); atoms in the order of the SMILES, hydrogens last

# CSC[C@@H](Cl)[S@](C)=O

3.24 eV higher:
C1: at (-0.56, -2.72, 0.79)
S2: at (1.09, -2.11, 0.36)
C3: at (0.93, -0.20, 1.21)
C4: at (0.86, 0.92, 0.12)
Cl5: at (2.28, 0.80, -0.85)
S6: at (-0.47, 0.45, -1.03)
C7: at (-0.57, 2.24, -1.68)
O8: at (-1.64, 0.27, -0.07)
H9: at (-0.63, -3.64, 0.37)
H10: at (-1.33, -2.01, 0.39)
H11: at (-0.71, -2.76, 1.88)
H12: at (-0.03, -0.31, 1.72)
H13: at (1.87, -0.24, 1.74)
H14: at (0.80, 1.61, 0.66)
H15: at (-0.81, 2.69, -0.90)
H16: at (-1.44, 2.26, -2.35)
H17: at (0.28, 2.39, -2.19)

Relaxed:
C1: at (-0.52, -2.67, 0.78)
S2: at (1.11, -1.99, 0.39)
C3: at (0.95, -0.34, 1.12)
C4: at (0.87, 0.78, 0.10)
Cl5: at (2.34, 0.90, -0.88)
S6: at (-0.55, 0.50, -1.03)
C7: at (-0.62, 2.18, -1.65)
O8: at (-1.71, 0.34, -0.13)
H9: at (-0.55, -3.65, 0.32)
H10: at (-1.31, -2.04, 0.38)
H11: at (-0.63, -2.79, 1.86)
H12: at (0.05, -0.31, 1.72)
H13: at (1.81, -0.15, 1.76)
H14: at (0.72, 1.74, 0.59)
H15: at (-0.82, 2.85, -0.82)
H16: at (-1.45, 2.21, -2.36)
H17: at (0.31, 2.43, -2.15)

# C#Cc1cccnc1-c1ccc(C#N)cc1

Relaxed:
C1: at (0.91, -3.07, 1.00)
C2: at (1.22, -1.90, 0.97)
C3: at (1.67, -0.54, 0.93)
C4: at (2.92, -0.24, 1.47)
C5: at (3.40, 1.06, 1.39)
C6: at (2.61, 2.01, 0.74)
N7: at (1.41, 1.74, 0.23)
C8: at (0.93, 0.50, 0.33)
C9: at (-0.42, 0.30, -0.25)
C10: at (-0.75, 0.96, -1.43)
C11: at (-2.00, 0.82, -2.00)
C12: at (-2.95, 0.01, -1.37)
C13: at (-4.25, -0.14, -1.96)
N14: at (-5.30, -0.27, -2.43)
C15: at (-2.65, -0.64, -0.18)
C16: at (-1.38, -0.50, 0.38)
H17: at (0.62, -4.09, 1.03)
H18: at (3.50, -1.02, 1.93)
H19: at (4.36, 1.33, 1.79)
H20: at (2.96, 3.03, 0.64)
H21: at (-0.01, 1.60, -1.90)
H22: at (-2.25, 1.32, -2.92)
H23: at (-3.39, -1.25, 0.31)
H24: at (-1.16, -1.00, 1.31)

1.60 eV higher:
C1: at (0.90, -3.11, 1.01)
C2: at (1.24, -1.91, 0.98)
C3: at (1.64, -0.51, 0.92)
C4: at (2.95, -0.20, 1.46)
C5: at (3.38, 1.15, 1.33)
C6: at (2.61, 2.02, 0.75)
N7: at (1.48, 1.68, 0.26)
C8: at (0.91, 0.54, 0.35)
C9: at (-0.37, 0.34, -0.22)
C10: at (-0.80, 1.00, -1.44)
C11: at (-1.95, 0.76, -1.99)
C12: at (-2.95, 0.00, -1.39)
C13: at (-4.22, -0.11, -1.93)
N14: at (-5.31, -0.22, -2.47)
C15: at (-2.61, -0.63, -0.16)
C16: at (-1.33, -0.46, 0.40)
H17: at (0.62, -4.07, 1.03)
H18: at (3.49, -1.00, 1.97)
H19: at (4.36, 1.35, 1.75)
H20: at (2.93, 3.01, 0.62)
H21: at (-0.02, 1.60, -1.92)
H22: at (-2.27, 1.22, -2.93)
H23: at (-3.39, -1.24, 0.28)
H24: at (-1.14, -0.98, 1.35)